## Conformers, computed (gas phase, atoms numbered as in the SMILES, hydrogens last, ±0.4 kJ/mol)

### CC(=O)[C@H](CCl)N=O

| conformer | shape | ΔE (kJ/mol) |
| --- | --- | --- |
| 1 | C1-C2-C4-C5 -154°; C2-C4-C5-Cl6 73°; C2-C4-N7-O8 115° | 0.0 |
| 2 | C1-C2-C4-C5 171°; C2-C4-C5-Cl6 173°; C2-C4-N7-O8 -104° | 0.2 |
| 3 | C1-C2-C4-C5 -179°; C2-C4-C5-Cl6 175°; C2-C4-N7-O8 -99° | 0.5 |
| 4 | C1-C2-C4-C5 -154°; C2-C4-C5-Cl6 74°; C2-C4-N7-O8 -87° | 2.1 |
| 5 | C1-C2-C4-C5 49°; C2-C4-C5-Cl6 57°; C2-C4-N7-O8 -123° | 6.5 |

### CC(=O)[C@H](CF)N=O

| conformer | shape | ΔE (kJ/mol) |
| --- | --- | --- |
| 1 | C1-C2-C4-C5 169°; C2-C4-C5-F6 174°; C2-C4-N7-O8 -106° | 0.0 |
| 2 | C1-C2-C4-C5 -178°; C2-C4-C5-F6 174°; C2-C4-N7-O8 -103° | 0.4 |
| 3 | C1-C2-C4-C5 -154°; C2-C4-C5-F6 73°; C2-C4-N7-O8 115° | 3.6 |
| 4 | C1-C2-C4-C5 -154°; C2-C4-C5-F6 73°; C2-C4-N7-O8 -87° | 4.8 |
| 5 | C1-C2-C4-C5 42°; C2-C4-C5-F6 57°; C2-C4-N7-O8 117° | 9.9 |

### CC(=O)[C@H](Cc1ccco1)N=O

| conformer | shape | ΔE (kJ/mol) |
| --- | --- | --- |
| 1 | C1-C2-C4-C5 -161°; C2-C4-C5-C6 72°; C4-C5-C6-C7 -105°; C2-C4-N11-O12 117° | 0.0 |
| 2 | C1-C2-C4-C5 -170°; C2-C4-C5-C6 167°; C4-C5-C6-C7 109°; C2-C4-N11-O12 116° | 1.8 |
| 3 | C1-C2-C4-C5 -156°; C2-C4-C5-C6 73°; C4-C5-C6-C7 -105°; C2-C4-N11-O12 -90° | 2.6 |
| 4 | C1-C2-C4-C5 103°; C2-C4-C5-C6 -54°; C4-C5-C6-C7 101°; C2-C4-N11-O12 -148° | 5.6 |
| 5 | C1-C2-C4-C5 58°; C2-C4-C5-C6 56°; C4-C5-C6-C7 -117°; C2-C4-N11-O12 -134° | 6.6 |

### CC(=O)[C@H](Cc1cccs1)N=O

| conformer | shape | ΔE (kJ/mol) |
| --- | --- | --- |
| 1 | C1-C2-C4-C5 -155°; C2-C4-C5-C6 71°; C4-C5-C6-C7 -94°; C2-C4-N11-O12 -90° | 0.0 |
| 2 | C1-C2-C4-C5 166°; C2-C4-C5-C6 173°; C4-C5-C6-C7 93°; C2-C4-N11-O12 -108° | 1.7 |
| 3 | C1-C2-C4-C5 104°; C2-C4-C5-C6 -51°; C4-C5-C6-C7 96°; C2-C4-N11-O12 -132° | 1.9 |
| 4 | C1-C2-C4-C5 -176°; C2-C4-C5-C6 175°; C4-C5-C6-C7 94°; C2-C4-N11-O12 -102° | 2.3 |